## Computed enthalpies of isomers (gas phase, 298.15 K)

### C10H17NS (±0.9 kJ/mol)

isomer                     ΔH relative to the lowest isomer listed (kJ/mol)
C=C[C@@H](N/C=C/C1CCC1)SC  0
C=C[C@@H](N/C=C\C1CCC1)SC  2

### C6H14N2O (±1.7 kJ/mol)

isomer               ΔH relative to the lowest isomer listed (kJ/mol)
C[C@@H](CN)CCC(N)=O  0
CCC(=O)NCN(C)C       57
C/N=C(\CCO)N(C)C     150
NCC1CCN(O)CC1        206

### C13H16O2 (±1 kJ/mol)

isomer                            ΔH relative to the lowest isomer listed (kJ/mol)
COC[C@@H]1CC[C@H](c2ccccc2)C1=O   0
COC[C@@H]1CC[C@@H](c2ccccc2)C1=O  2

### C15H19N3O2S (±1.3 kJ/mol)

isomer                                        ΔH relative to the lowest isomer listed (kJ/mol)
OC[C@@H]1CCC[C@H]1[C@@H](Nc1cccnc1)Oc1cnsc1   0
OC[C@@H]1CCC[C@H]1[C@H](Nc1cccnc1)Oc1cnsc1    8
OC[C@@H]1CCC[C@@H]1[C@H](Nc1cccnc1)Oc1cnsc1   15
OC[C@@H]1CCC[C@@H]1[C@@H](Nc1cccnc1)Oc1cnsc1  17

### C12H20ClF2N (±1.1 kJ/mol)

isomer                                    ΔH relative to the lowest isomer listed (kJ/mol)
CC[C@@]1(Cl)CC[C@@H]2CCCN[C@]2(C(F)F)C1   0
CC[C@@]1(Cl)CC[C@H]2CCCN[C@@]2(C(F)F)C1   3
CC[C@@]1(Cl)CC[C@@H]2CCCN[C@@]2(C(F)F)C1  6
CC[C@@]1(Cl)CC[C@H]2CCCN[C@]2(C(F)F)C1    20

### C5H10N2O2S (±1.9 kJ/mol)

isomer                             ΔH relative to the lowest isomer listed (kJ/mol)
O=C(O)N1CCN(S)CC1                  0
O=[N+]([O-])[C@@H]1CCC[C@@H](S)N1  248
O=[N+]([O-])C1CCN(S)CC1            304
O=[N+]([O-])N1CCC(S)CC1            314

### C10H15NO (±2 kJ/mol)

isomer                ΔH relative to the lowest isomer listed (kJ/mol)
CC(C)(C)c1ccnc(CO)c1  0
CC(C)(C)c1ccc(CO)nc1  4
COc1cc(C(C)(C)C)ccn1  9
COc1ccc(C(C)(C)C)cn1  14
COc1ccnc(C(C)(C)C)c1  27

### C6H11NS (±0.8 kJ/mol)

isomer           ΔH relative to the lowest isomer listed (kJ/mol)
NC/C(=C/S)C1CC1  0
NC/C(=C\S)C1CC1  2